**Reaction thermochemistry (computed, isolated molecules, 298.15 K, ±0.6 kcal/mol)**

| reaction | ΔH (kcal/mol) |
| --- | --- |
| CC(=O)NC1COC(OS(C)(=O)=O)C1 + C → CC + CS(=O)(=O)OC1CC(NC=O)CO1 | 9.7 |
| CC(=O)NC1COC(OS(C)(=O)=O)C1 + N → CC(=O)NC1COC(N)C1 + CS(=O)(=O)O | 4.2 |
| CC(=O)NC1COC(OS(C)(=O)=O)C1 + O → CC(=O)NC1COC(O)C1 + CS(=O)(=O)O | 3.5 |
| CC(=O)NC1COC(OS(C)(=O)=O)C1 + O → CC(=O)O + CS(=O)(=O)OC1CC(N)CO1 | 7.4 |
| CC(=O)NC1COC(OS(C)(=O)=O)C1 + ClCl → CC(=O)NC1(Cl)COC(OS(C)(=O)=O)C1 + Cl | -27.3 |
| CC(=O)NC1COC(OS(C)(=O)=O)C1 + ClCl → CS(=O)(=O)OC1CC(NC(=O)CCl)CO1 + Cl | -25.5 |
| N=C(CC1CCC1)C(N)=O + [H][H] → CCC(C)CC(=N)C(N)=O | -35.0 |
| N=C(CC1CCC1)C(N)=O + [H][H] → NC(=O)C(N)CC1CCC1 | -20.6 |
| N=C(CC1CCC1)C(N)=O + O → N + N=C(CC1CCC1)C(=O)O | 3.2 |
| N=C(CC1CCC1)C(N)=O + C → CC(=N)CC1CCC1 + NC=O | 9.6 |
| N=C(CC1CCC1)C(N)=O + ClCl → N=C(C(N)=O)C(Cl)C1CCC1 + Cl | -30.4 |
| N=C(CC1CCC1)C(N)=O + C → CC(=N)C(N)=O + CC1CCC1 | 2.8 |
| N=C(CC1CCC1)C(N)=O + ClCl → N=C(CC1CC(Cl)C1)C(N)=O + Cl | -32.1 |
| N=C(CC1CCC1)C(N)=O + [H][H] → CCCCCC(=N)C(N)=O | -33.3 |
| FCc1csnn1 + O[N+](=O)[O-] → O=[N+]([O-])c1snnc1CF + O | -17.5 |
| FCc1csnn1 + C → CF + Cc1csnn1 | 2.6 |
| FCc1csnn1 + ClCl → FC(Cl)c1csnn1 + Cl | -28.5 |
| FCc1csnn1 + ClCl → FCc1nnsc1Cl + Cl | -22.5 |
| CC(CC(F)(F)F)[N+](=O)[O-] + ClCl → CC(C(Cl)C(F)(F)F)[N+](=O)[O-] + Cl | -22.3 |
| CC(CC(F)(F)F)[N+](=O)[O-] + ClCl → O=[N+]([O-])C(CCl)CC(F)(F)F + Cl | -24.9 |
| CC(CC(F)(F)F)[N+](=O)[O-] + C → CCC(F)(F)F + CC[N+](=O)[O-] | 2.1 |
| CC(CC(F)(F)F)[N+](=O)[O-] + 3 [H][H] → CC(N)CC(F)(F)F + 2 O | -105.3 |
| CC(CC(F)(F)F)[N+](=O)[O-] + C → CC(C)[N+](=O)[O-] + CC(F)(F)F | -1.6 |